Electron affinities of radicals (calculated, gas phase, 298.15 K, machine-learned potential, ±0.5 kcal/mol)

| radical | anion | electron affinity (kcal/mol) |
| --- | --- | --- |
| CCC([NH])=N | CCC(=N)[NH-] | 47.7 |
| CCc1cccc2c1[N]C(Cl)=C2 | CCc1cccc2cc(Cl)[n-]c12 | 63.8 |